Calculated positions (bohr), molecules relaxed and distorted. Atoms in the order of the SMILES, hydrogens last

CP(C)CC(=O)CCl:

0.1511 hartree higher:
{"atoms": ["C", "P", "C", "C", "C", "O", "C", "Cl", "H", "H", "H", "H", "H", "H", "H", "H", "H", "H"],
 "positions": [[-0.158, -2.445, -2.955], [1.411, 0.057, -1.196], [0.837, 2.53, -3.825], [-1.012, 0.881, 0.935], [-0.955, -0.969, 3.215], [-2.131, -2.823, 2.894], [0.825, -0.706, 4.978], [0.597, 2.094, 6.695], [-1.919, -2.249, -3.867], [1.21, -3.023, -4.621], [-0.233, -3.999, -1.817], [1.702, 2.471, -5.153], [-1.294, 2.607, -4.371], [1.351, 4.608, -2.923], [-2.665, 0.796, 0.251], [-0.592, 2.827, 1.6], [2.855, -0.478, 4.157], [0.788, -2.302, 6.28]]}

Relaxed:
{"atoms": ["C", "P", "C", "C", "C", "O", "C", "Cl", "H", "H", "H", "H", "H", "H", "H", "H", "H", "H"],
 "positions": [[-0.081, -2.475, -3.105], [1.447, 0.158, -1.453], [0.75, 2.73, -3.668], [-1.065, 0.854, 0.909], [-0.96, -1.099, 2.958], [-2.223, -3.008, 2.906], [0.952, -0.714, 5.06], [0.311, 2.13, 6.752], [-1.948, -1.951, -3.806], [1.102, -3.053, -4.687], [-0.277, -4.072, -1.825], [1.876, 2.471, -5.371], [-1.244, 2.777, -4.183], [1.277, 4.535, -2.828], [-2.921, 0.817, 0.014], [-0.681, 2.728, 1.674], [2.845, -0.542, 4.276], [0.841, -2.279, 6.377]]}

O/N=C(/CCl)CC(F)F:

Relaxed:
{"atoms": ["O", "N", "C", "C", "Cl", "C", "C", "F", "F", "H", "H", "H", "H", "H", "H"],
 "positions": [[0.549, 0.363, 4.247], [-0.57, -1.556, 2.81], [-0.112, -1.268, 0.456], [-1.287, -3.185, -1.24], [1.117, -4.986, -2.802], [1.441, 0.835, -0.634], [-0.067, 3.249, -0.782], [1.359, 5.091, -1.848], [-2.11, 2.896, -2.315], [0.109, -0.114, 5.94], [-2.392, -2.285, -2.716], [-2.44, -4.487, -0.158], [3.09, 1.179, 0.544], [2.061, 0.347, -2.535], [-0.75, 3.917, 1.036]]}

0.0099 hartree higher:
{"atoms": ["O", "N", "C", "C", "Cl", "C", "C", "F", "F", "H", "H", "H", "H", "H", "H"],
 "positions": [[0.549, 0.363, 4.247], [-0.57, -1.556, 2.81], [-0.112, -1.268, 0.456], [-1.287, -3.185, -1.24], [0.926, -4.842, -2.676], [1.441, 0.835, -0.634], [-0.067, 3.249, -0.782], [1.359, 5.091, -1.848], [-2.11, 2.896, -2.315], [0.109, -0.114, 5.94], [-2.392, -2.285, -2.716], [-2.44, -4.487, -0.158], [3.09, 1.179, 0.544], [2.061, 0.347, -2.535], [-0.75, 3.917, 1.036]]}

CC(=O)O/C=C/C(=O)OCS:

0.1959 hartree higher:
{"atoms": ["C", "C", "O", "O", "C", "C", "C", "O", "O", "C", "S", "H", "H", "H", "H", "H", "H", "H", "H"],
 "positions": [[7.811, 3.097, -2.023], [5.019, 3.423, -0.672], [4.375, 4.504, 1.085], [3.137, 1.175, -1.401], [1.029, 0.988, -0.009], [-0.649, -0.618, -0.554], [-2.723, -1.019, 0.7], [-3.45, 0.069, 2.571], [-4.363, -3.063, -0.541], [-6.686, -3.361, 0.921], [-6.351, -5.091, 3.518], [8.609, 4.53, -1.515], [8.213, 1.148, -1.848], [6.826, 3.505, -4.505], [0.796, 2.243, 1.444], [-0.17, -2.184, -2.341], [-7.706, -4.486, -0.496], [-7.563, -1.556, 1.317], [-5.526, -2.997, 5.154]]}

Relaxed:
{"atoms": ["C", "C", "O", "O", "C", "C", "C", "O", "O", "C", "S", "H", "H", "H", "H", "H", "H", "H", "H"],
 "positions": [[7.289, 3.119, -2.16], [4.925, 3.137, -0.617], [4.384, 4.593, 1.024], [3.374, 1.188, -1.363], [1.129, 0.941, -0.121], [-0.486, -0.86, -0.816], [-2.887, -1.097, 0.554], [-3.56, 0.179, 2.322], [-4.301, -2.974, -0.439], [-6.669, -3.368, 0.793], [-6.436, -5.072, 3.722], [8.534, 4.613, -1.519], [8.212, 1.291, -1.991], [6.81, 3.393, -4.141], [0.778, 2.255, 1.4], [-0.089, -2.144, -2.348], [-7.759, -4.535, -0.492], [-7.593, -1.565, 1.106], [-5.652, -3.097, 5.087]]}